Distorted molecules: computed positions (Å) and forces (eV/Å, ±0.009); atoms in the order of the SMILES, hydrogens last

O=Cc1ccc(-c2ccc(F)cc2)o1

Energy above the relaxed shape: 1.11 eV

21
positions, forces
O 4.81 1.63 -0.60 -0.04 -0.03 0.03
C 3.91 0.99 -0.09 0.06 0.04 -0.05
C 2.53 1.05 -0.54 0.05 0.00 0.03
C 1.90 1.76 -1.52 0.07 -0.08 0.11
C 0.53 1.38 -1.46 -0.41 -0.17 0.09
C 0.42 0.48 -0.44 -0.59 -1.58 1.67
C -0.69 -0.37 0.24 -1.85 9.25 -11.19
C -1.99 -0.10 -0.42 0.67 -1.59 2.03
C -3.07 -0.80 0.09 0.17 0.76 -0.84
C -2.86 -1.66 1.15 0.73 -0.51 0.79
F -3.90 -2.34 1.65 -0.06 0.03 -0.05
C -1.60 -1.85 1.70 -1.24 -0.61 0.37
C -0.53 -1.14 1.18 1.80 -5.64 6.98
O 1.63 0.27 0.13 0.31 0.24 -0.20
H 4.09 0.31 0.76 0.00 0.00 0.00
H 2.37 2.45 -2.20 -0.01 0.01 -0.02
H -0.27 1.74 -2.08 0.00 0.01 -0.01
H -2.14 0.58 -1.25 0.39 0.01 0.10
H -4.06 -0.68 -0.32 -0.06 -0.02 0.02
H -1.48 -2.54 2.53 -0.05 0.00 -0.01
H 0.45 -1.28 1.60 0.05 -0.12 0.16

CS(=O)(=O)[C@H]1CC(=O)N([N+](=O)[O-])C1

Energy above the relaxed shape: 1.33 eV

21
positions, forces
C 0.75 -1.12 1.69 0.02 0.02 0.03
S 0.59 -1.95 0.13 -0.03 0.01 -0.03
O -0.33 -3.04 0.30 0.02 0.00 0.00
O 1.90 -2.18 -0.39 -0.01 0.00 0.01
C -0.21 -0.78 -0.97 -0.20 0.35 0.29
C -1.58 -0.33 -0.47 -0.66 0.68 0.68
C -1.45 1.10 0.25 13.20 -12.03 -11.39
O -2.14 1.67 0.81 -11.69 9.96 9.67
N -0.03 1.38 -0.16 -0.49 1.25 0.97
N 0.47 2.69 -0.01 0.34 -0.75 -0.49
O 1.37 2.98 -0.78 0.09 0.26 0.01
O -0.02 3.37 0.85 -0.15 0.19 0.18
C 0.60 0.51 -1.14 -0.37 0.21 0.18
H 1.40 -0.25 1.58 -0.02 -0.01 0.00
H -0.23 -0.85 2.07 0.02 -0.01 -0.01
H 1.22 -1.86 2.34 -0.01 0.00 0.00
H -0.25 -1.35 -1.89 -0.05 0.01 -0.01
H -2.04 -1.02 0.23 0.00 -0.11 -0.08
H -2.27 -0.19 -1.30 -0.01 -0.02 -0.02
H 1.66 0.38 -0.93 -0.01 0.01 0.03
H 0.49 0.92 -2.15 0.01 -0.03 -0.03

C#C[C@H](C=C)N/C=C/C(C)=O

Energy above the relaxed shape: 3.24 eV

22
positions, forces
C -0.85 2.32 -1.07 -3.99 5.27 0.34
C -0.19 1.40 -1.28 3.18 -4.15 -0.38
C 0.65 0.25 -1.27 1.33 -2.20 1.82
C 1.39 -0.01 -2.54 -2.02 6.10 -5.66
C 1.30 0.89 -3.79 -0.69 -3.53 7.28
N -0.12 -1.00 -0.89 1.27 1.06 -3.63
C -0.51 -1.35 0.34 1.95 4.70 -0.67
C -0.29 -0.56 1.41 -1.20 -3.23 -1.02
C -0.94 -1.08 2.55 1.39 2.85 3.59
C -0.74 -0.29 3.82 3.01 1.13 4.00
O -1.65 -2.00 2.68 -2.60 -3.94 -0.99
H -1.51 3.15 -1.12 0.13 -0.06 0.30
H 1.44 0.33 -0.44 -0.90 0.22 -0.99
H 2.05 -0.76 -2.63 2.03 -2.82 0.16
H 0.67 1.73 -3.59 -0.19 0.44 -0.67
H 1.84 0.69 -4.66 0.65 -0.21 -0.99
H -0.49 -1.35 -1.78 -0.14 -0.58 1.31
H -1.10 -2.14 0.40 -2.32 -3.32 0.41
H 0.31 0.26 1.49 1.43 2.27 -0.08
H -1.14 0.69 3.77 0.01 1.41 -0.89
H -1.29 -0.54 4.84 1.31 -0.84 -2.37
H 0.52 -0.10 4.11 -3.62 -0.59 -0.89

CO/C(CNC(C)=O)=N/CF

Energy above the relaxed shape: 2.20 eV

22
positions, forces
C -0.48 2.14 2.00 -0.17 0.15 0.00
O -0.80 0.86 1.46 -0.02 2.03 0.86
C 0.25 0.10 1.11 -0.97 2.07 0.97
C -0.50 -1.02 0.61 8.47 -5.75 -3.44
N -1.09 -0.98 -0.64 -3.13 1.12 -0.14
C -0.53 -0.65 -1.83 0.64 0.02 0.02
C -1.48 -0.27 -2.93 -0.05 -0.13 0.00
O 0.68 -0.68 -2.00 -0.14 0.07 0.06
N 1.44 0.50 1.29 -0.18 -0.57 -0.26
C 2.50 -0.35 0.86 0.03 -0.21 -0.03
F 2.49 -1.56 1.56 0.04 0.12 0.00
H -1.43 2.62 2.20 0.01 0.05 0.02
H 0.11 2.04 2.90 0.01 -0.01 0.02
H 0.09 2.72 1.27 -0.01 0.00 0.01
H 0.59 -1.82 0.21 -2.56 1.79 1.21
H -0.82 -1.73 1.27 -1.55 -0.90 1.62
H -2.06 -0.75 -0.48 -0.48 0.13 -1.00
H -1.33 0.78 -3.17 0.01 -0.02 0.04
H -1.24 -0.85 -3.82 0.01 0.00 -0.01
H -2.52 -0.43 -2.67 0.01 0.00 0.01
H 2.42 -0.59 -0.20 -0.02 0.00 0.02
H 3.45 0.12 1.09 0.03 0.04 0.02

C=CCc1nccc([Si](C)(C)C)n1

Energy above the relaxed shape: 0.40 eV

29
positions, forces
C -1.17 -3.22 -2.90 -0.01 0.01 0.04
C -1.43 -3.22 -1.59 -0.03 -0.02 -0.02
C -0.38 -3.04 -0.53 -0.33 -0.01 0.27
C -0.66 -1.81 0.29 -0.44 1.28 0.96
N -1.69 -1.81 1.22 2.09 -6.43 -4.59
C -1.94 -0.79 1.86 -1.27 4.50 3.03
C -1.21 0.38 1.70 0.67 0.92 -0.22
C -0.17 0.38 0.78 -0.42 0.41 0.55
Si 0.95 1.85 0.39 -0.07 -0.01 0.04
C 0.73 2.26 -1.42 0.00 0.02 -0.01
C 0.44 3.28 1.47 0.03 0.00 -0.03
C 2.70 1.33 0.74 0.02 0.02 0.01
N 0.10 -0.74 0.06 -0.15 -0.93 -0.24
H -1.96 -3.34 -3.63 0.00 0.00 0.00
H -0.16 -3.10 -3.27 0.01 0.00 0.00
H -2.45 -3.33 -1.24 0.00 0.00 -0.01
H 0.60 -2.95 -0.98 -0.02 0.06 0.06
H -0.39 -3.90 0.14 0.00 -0.03 0.00
H -2.76 -0.85 2.56 -0.12 0.22 0.19
H -1.45 1.26 2.28 0.04 0.03 -0.02
H -0.29 2.59 -1.63 0.02 -0.01 0.01
H 1.41 3.05 -1.73 -0.01 0.00 0.00
H 0.93 1.38 -2.02 0.00 -0.01 -0.01
H -0.59 3.58 1.28 -0.02 0.00 0.00
H 0.53 3.04 2.53 0.00 0.00 0.02
H 1.07 4.15 1.27 0.00 0.00 0.00
H 2.95 0.43 0.17 0.00 -0.01 -0.01
H 2.85 1.12 1.80 0.00 0.00 0.00
H 3.41 2.12 0.45 0.00 0.00 0.00

C[C@H](CCCO)OC(=O)Cc1ccco1

Energy above the relaxed shape: 2.00 eV

31
positions, forces
C 1.08 2.23 -0.65 -1.98 -1.97 -3.53
C 1.49 1.12 0.18 0.79 1.47 6.10
C 2.94 0.68 0.10 0.20 -1.88 -1.72
C 3.32 0.23 -1.40 1.02 -0.62 2.08
C 2.47 -0.90 -1.98 -2.43 1.44 0.93
O 2.29 -2.00 -1.10 0.32 -0.37 -0.11
O 0.58 -0.01 0.25 0.47 0.67 -1.44
C -0.66 0.14 0.81 2.93 0.42 2.18
O -0.93 1.09 1.51 -0.50 -0.58 -1.17
C -1.30 -1.20 0.72 -2.34 1.50 2.22
C -2.75 -0.92 0.93 -1.88 -0.36 -0.76
C -3.68 -1.24 1.93 3.31 -0.07 -1.38
C -4.89 -0.78 1.57 -2.43 3.41 -5.11
C -4.68 -0.10 0.27 0.50 -2.62 3.89
O -3.39 -0.23 -0.14 0.08 -0.96 2.44
H 1.72 3.05 -0.65 1.31 1.44 0.37
H 1.07 1.82 -1.70 -0.08 0.71 0.48
H 0.07 2.52 -0.45 -0.35 0.36 0.26
H 1.48 1.60 1.26 -0.34 -1.10 -1.59
H 3.02 -0.19 0.81 0.25 0.66 -0.66
H 3.69 1.45 0.43 -1.09 -0.48 -0.31
H 4.37 -0.13 -1.31 -0.43 0.32 -0.34
H 3.28 1.11 -2.01 0.09 0.18 -0.40
H 1.44 -0.44 -2.22 1.29 -0.75 0.17
H 2.87 -1.26 -2.92 0.23 -0.29 0.03
H 1.74 -1.79 -0.33 0.30 0.49 -0.81
H -1.10 -1.57 -0.21 0.37 -1.29 -2.04
H -1.03 -1.89 1.53 0.52 0.39 -0.31
H -3.45 -1.74 2.80 0.50 -0.81 1.24
H -5.89 -0.83 1.97 0.42 -0.10 0.37
H -5.33 0.37 -0.38 -1.03 0.81 -1.07